## Calculated bond strengths of C=Cc1cnc(SC)cn1 (gas phase, 298.15 K, machine-learned potential, ±2 kJ/mol)

| bond | radicals formed | bond dissociation enthalpy (kJ/mol) |
| --- | --- | --- |
| C-C | [CH]=C + CSc1cn[c]cn1 | 478 |
| C-S | C=Cc1cn[c]cn1 + C[S] | 355 |
| C-S | C=Cc1cnc([S])cn1 + [CH3] | 302 |
| C-H | [CH]=Cc1cnc(SC)cn1 + [H] | 471 |
| C-H | C=[C]c1cnc(SC)cn1 + [H] | 440 |
| C-H | C=Cc1[c]nc(SC)cn1 + [H] | 449 |
| C-H | [CH2]Sc1cnc(C=C)cn1 + [H] | 396 |
| C-H | C=Cc1cnc(SC)[c]n1 + [H] | 445 |